Computed electron affinities of radicals (gas phase, 298.15 K, ±0.02 eV)

| radical | anion | electron affinity (eV) |
| --- | --- | --- |
| CCC[C](C=O)CC=O | CCC[C-](C=O)CC=O | 2.137 |
| CCCC([CH]C=O)C=O | CCCC(C=O)[CH-]C=O | 2.366 |
| [O]P(=O)(O)OC([SiH3])CO | O=P([O-])(O)OC([SiH3])CO | 4.826 |